## Vibrations of CC[C@H]1C[C@H]2CCC[C@@]23[C@@H](N1)[C@H](C(=O)O)[C@H]3OC, C14H23NO3, computed (isolated molecules, harmonic)

Vibrational wavenumbers, cm⁻¹: 16, 46, 62, 76, 80, 103, 118, 140, 165, 184, 203, 219, 224, 247, 270, 297, 324, 339, 391, 424, 444, 473, 504, 524, 579, 608, 611, 626, 670, 708, 722, 761, 768, 799, 822, 864, 904, 918, 934, 938, 949, 959, 991, 1000, 1020, 1036, 1061, 1071, 1081, 1087, 1106, 1119, 1133, 1151, 1152, 1166, 1175, 1185, 1194, 1215, 1217, 1224, 1247, 1254, 1262, 1274, 1283, 1299, 1302, 1310, 1322, 1335, 1345, 1355, 1362, 1380, 1386, 1393, 1400, 1417, 1422, 1446, 1478, 1486, 1488, 1489, 1492, 1496, 1500, 1507, 1512, 1517, 1525, 1803, 2911, 3004, 3009, 3024, 3033, 3035, 3042, 3044, 3052, 3056, 3062, 3065, 3075, 3081, 3086, 3093, 3107, 3110, 3111, 3115, 3143, 3538, 3764
Zero-point energy: 227.4 kcal/mol
Entropy at 298.15 K (vibrations below 60 cm^-1 counted as 60): 565.7 J/(mol K)
Rotational constants (GHz): 0.470, 0.404, 0.257